A distorted molecule: computed positions (Å) and forces (eV/Å, ±0.009); atoms in the order of the SMILES, hydrogens last

**CN(C)[C@@H](O)/C=C\c1ccc(N)cc1**

Energy above the relaxed shape: 0.580 eV

atom x y z Fx Fy Fz
C1 -1.308 2.629 -1.325 -1.139 -0.674 -1.551
N2 -0.920 2.154 -0.042 0.093 -0.100 1.149
C3 -1.350 3.029 1.017 -1.571 1.255 0.326
C4 0.457 1.857 0.059 0.533 0.402 -3.201
O5 1.230 3.105 -0.204 -0.717 -1.070 0.455
C6 0.873 1.252 1.296 1.392 2.440 3.050
C7 1.070 -0.002 1.618 -0.161 -3.273 0.763
C8 0.703 -1.197 0.794 0.192 1.620 -0.424
C9 1.484 -2.341 0.885 -0.137 -1.118 0.358
C10 1.228 -3.479 0.112 -1.704 1.642 -0.730
C11 0.153 -3.434 -0.830 1.380 -0.116 0.693
N12 -0.057 -4.530 -1.685 -0.383 0.928 -0.045
C13 -0.583 -2.247 -0.931 -0.984 -0.773 -1.178
C14 -0.326 -1.130 -0.177 1.019 -1.174 1.135
H15 -0.934 3.612 -1.589 0.397 0.198 -0.066
H16 -1.017 1.873 -2.092 0.064 0.682 0.437
H17 -2.414 2.691 -1.409 0.542 -0.074 0.348
H18 -1.152 2.632 2.014 0.205 -0.151 -0.232
H19 -0.929 4.077 0.967 -0.298 -0.973 -0.097
H20 -2.466 3.098 0.938 0.903 0.155 0.121
H21 0.695 1.163 -0.792 -0.162 0.479 0.584
H22 2.135 2.808 -0.201 0.505 0.133 -0.044
H23 1.219 1.994 2.086 -0.574 -0.801 -1.060
H24 1.478 -0.305 2.623 -0.300 0.745 -1.093
H25 2.244 -2.430 1.665 -0.101 0.270 -0.302
H26 1.795 -4.356 0.244 0.617 -0.915 0.045
H27 -0.996 -4.595 -2.035 -0.174 0.098 -0.124
H28 0.207 -5.402 -1.296 0.339 -0.646 0.366
H29 -1.439 -2.221 -1.630 0.561 -0.059 0.334
H30 -0.993 -0.312 -0.230 -0.340 0.872 -0.020

Bond to hydrogen, length, relaxed length, force on H away from its neighbour:
C1–H15 1.084 1.096 0.332
C1–H16 1.116 1.090 -0.746
C1–H17 1.111 1.089 -0.570
C3–H18 1.091 1.087 -0.120
C3–H19 1.131 1.097 -1.009
C3–H20 1.121 1.088 -0.898
C4–H21 1.124 1.094 -0.772
O5–H22 0.952 0.960 0.438
C6–H23 1.138 1.083 -1.433
C7–H24 1.126 1.086 -1.285
C9–H25 1.093 1.083 -0.308
C10–H26 1.053 1.082 1.100
N12–H27 1.004 1.005 0.200
N12–H28 0.991 1.006 0.803
C13–H29 1.105 1.083 -0.647
C14–H30 1.057 1.083 0.891